## Calculated heats of reaction (isolated molecules, 298.15 K, from a machine-learned potential, ±0.5 kcal/mol)

reaction: type, ΔH (kcal/mol), Gibbs energy of reaction (kcal/mol)
C=CC1OCOO1 + water (O) → OCCC1OCOO1: addition of water to the C=C bond, -11.2, 0.4
CC#CC1OCOO1 + methane (C) → propyne (C#CC) + CC1OCOO1: exchange of groups with methane, -1.5, -1.4